Vibrations, calculated (isolated molecules, harmonic):

O=C(O[C@]1(O)CCNC1)[C@H]1CCC[C@H](CCc2ccccn2)C1, C18H26N2O3:

Harmonic vibrations (cm^-1): 12, 23, 37, 41, 50, 67, 82, 115, 118, 144, 160, 180, 218, 244, 252, 285, 315, 341, 348, 374, 394, 402, 410, 434, 452, 469, 476, 505, 515, 560, 583, 596, 632, 647, 658, 703, 755, 762, 786, 794, 805, 807, 829, 855, 866, 870, 881, 904, 904, 928, 932, 954, 963, 966, 975, 984, 1000, 1011, 1013, 1021, 1032, 1063, 1070, 1072, 1080, 1103, 1118, 1126, 1127, 1127, 1140, 1158, 1160, 1167, 1176, 1212, 1224, 1242, 1249, 1255, 1270, 1278, 1282, 1295, 1295, 1320, 1323, 1327, 1337, 1339, 1347, 1369, 1376, 1377, 1383, 1387, 1395, 1411, 1416, 1436, 1468, 1476, 1481, 1483, 1484, 1488, 1492, 1494, 1500, 1507, 1511, 1514, 1618, 1639, 1760, 2982, 3004, 3022, 3027, 3030, 3043, 3044, 3052, 3056, 3060, 3070, 3073, 3074, 3089, 3098, 3099, 3103, 3116, 3135, 3142, 3166, 3183, 3196, 3210, 3510, 3761
Zero-point energy: 1121.7 kJ/mol
Entropy at 298.15 K (vibrations below 60 cm^-1 counted as 60): 624.2 J/(mol K)
Rotational constants (GHz): 0.288, 0.259, 0.164

O=C(O[C@]1(O)CCNC1)[C@@H]1CCC[C@H](CCc2ccccn2)C1, C18H26N2O3:

Harmonic vibrations (cm^-1): 33, 50, 58, 62, 82, 94, 100, 116, 127, 136, 167, 192, 211, 227, 249, 264, 303, 337, 355, 379, 397, 409, 413, 446, 458, 476, 478, 507, 524, 553, 601, 606, 627, 635, 643, 690, 716, 761, 781, 789, 804, 816, 817, 839, 851, 864, 882, 887, 904, 908, 922, 945, 948, 975, 982, 990, 1003, 1008, 1014, 1045, 1055, 1061, 1063, 1073, 1083, 1105, 1117, 1120, 1126, 1128, 1138, 1151, 1164, 1170, 1190, 1205, 1224, 1236, 1260, 1274, 1276, 1281, 1286, 1301, 1305, 1314, 1321, 1326, 1332, 1352, 1359, 1360, 1366, 1381, 1389, 1395, 1400, 1405, 1422, 1438, 1462, 1472, 1478, 1483, 1484, 1489, 1491, 1501, 1505, 1508, 1509, 1510, 1618, 1638, 1754, 3007, 3015, 3020, 3021, 3029, 3034, 3041, 3041, 3054, 3062, 3065, 3066, 3067, 3086, 3100, 3109, 3112, 3120, 3123, 3136, 3170, 3192, 3209, 3216, 3539, 3774
Zero-point energy: 1122.8 kJ/mol
Entropy at 298.15 K (vibrations below 60 cm^-1 counted as 60): 616.6 J/(mol K)
Rotational constants (GHz): 0.381, 0.224, 0.165